Effects of one substituent, calculated (gas phase, 298.15 K, ±2 kJ/mol)

Deprotonation enthalpy

substituent	molecule	product	deprotonation enthalpy (kJ/mol)
cyanomethyl	CP(C)CC(=O)CCC#N	CP(C)[CH-]C(=O)CCC#N	1440
hydroxy	CP(C)CC(=O)CO	CP(C)[CH-]C(=O)CO	1452
4-chlorophenyl	CP(C)CC(=O)Cc1ccc(Cl)cc1	CP(C)[CH-]C(=O)Cc1ccc(Cl)cc1	1455
2-furyl	CP(C)CC(=O)Cc1ccco1	CP(C)[CH-]C(=O)Cc1ccco1	1467
vinyl	C=CCC(=O)CP(C)C	C=CCC(=O)[CH-]P(C)C	1473
H	CC(=O)CP(C)C	CC(=O)[CH-]P(C)C	1487

Hydrolysis of the C(=O)-O bond with O

substituent	molecule	product	reaction enthalpy (kJ/mol)
methylsulfonyl	CS(=O)(=O)COC(=O)c1cccc([N+](=O)[O-])c1	CS(=O)(=O)CO + O=C(O)c1cccc([N+](=O)[O-])c1	-4
nitro	O=C(OC[N+](=O)[O-])c1cccc([N+](=O)[O-])c1	O=C(O)c1cccc([N+](=O)[O-])c1 + O=[N+]([O-])CO	-2
bromo	O=C(OCBr)c1cccc([N+](=O)[O-])c1	O=C(O)c1cccc([N+](=O)[O-])c1 + OCBr	1
chloro	O=C(OCCl)c1cccc([N+](=O)[O-])c1	O=C(O)c1cccc([N+](=O)[O-])c1 + OCCl	2
acetyl	CC(=O)COC(=O)c1cccc([N+](=O)[O-])c1	CC(=O)CO + O=C(O)c1cccc([N+](=O)[O-])c1	4
methoxy	COCOC(=O)c1cccc([N+](=O)[O-])c1	COCO + O=C(O)c1cccc([N+](=O)[O-])c1	6
carbamoyl	NC(=O)COC(=O)c1cccc([N+](=O)[O-])c1	NC(=O)CO + O=C(O)c1cccc([N+](=O)[O-])c1	7
cyano	N#CCOC(=O)c1cccc([N+](=O)[O-])c1	N#CCO + O=C(O)c1cccc([N+](=O)[O-])c1	8
acetamido	CC(=O)NCOC(=O)c1cccc([N+](=O)[O-])c1	CC(=O)NCO + O=C(O)c1cccc([N+](=O)[O-])c1	12
mercapto	O=C(OCS)c1cccc([N+](=O)[O-])c1	O=C(O)c1cccc([N+](=O)[O-])c1 + OCS	14
ethynyl	C#CCOC(=O)c1cccc([N+](=O)[O-])c1	C#CCO + O=C(O)c1cccc([N+](=O)[O-])c1	14
aminomethyl	NCCOC(=O)c1cccc([N+](=O)[O-])c1	NCCO + O=C(O)c1cccc([N+](=O)[O-])c1	14
hydroxy	O=C(OCO)c1cccc([N+](=O)[O-])c1	O=C(O)c1cccc([N+](=O)[O-])c1 + OCO	15
hydroxymethyl	O=C(OCCO)c1cccc([N+](=O)[O-])c1	O=C(O)c1cccc([N+](=O)[O-])c1 + OCCO	16
dimethylamino	CN(C)COC(=O)c1cccc([N+](=O)[O-])c1	CN(C)CO + O=C(O)c1cccc([N+](=O)[O-])c1	23
H	COC(=O)c1cccc([N+](=O)[O-])c1	CO + O=C(O)c1cccc([N+](=O)[O-])c1	23
methyl	CCOC(=O)c1cccc([N+](=O)[O-])c1	CCO + O=C(O)c1cccc([N+](=O)[O-])c1	23
ethyl	CCCOC(=O)c1cccc([N+](=O)[O-])c1	CCCO + O=C(O)c1cccc([N+](=O)[O-])c1	24
tert-butyl	CC(C)(C)COC(=O)c1cccc([N+](=O)[O-])c1	CC(C)(C)CO + O=C(O)c1cccc([N+](=O)[O-])c1	24
amino	NCOC(=O)c1cccc([N+](=O)[O-])c1	NCO + O=C(O)c1cccc([N+](=O)[O-])c1	25

Proton affinity

substituent	molecule	product	proton affinity (kJ/mol)
nitro	CC(C)CNC(=O)C(N)[N+](=O)[O-]	CC(C)CNC(=O)C([NH3+])[N+](=O)[O-]	870
fluoro	CC(C)CNC(=O)C(N)F	CC(C)CNC(=O)C([NH3+])F	883
bromo	CC(C)CNC(=O)C(N)Br	CC(C)CNC(=O)C([NH3+])Br	885
trifluoromethyl	CC(C)CNC(=O)C(N)C(F)(F)F	CC(C)CNC(=O)C([NH3+])C(F)(F)F	897
carbamoyl	CC(C)CNC(=O)C(N)C(N)=O	CC(C)CNC(=O)C([NH3+])C(N)=O	916
acetoxy	CC(=O)OC(N)C(=O)NCC(C)C	CC(=O)OC([NH3+])C(=O)NCC(C)C	920
mercapto	CC(C)CNC(=O)C(N)S	CC(C)CNC(=O)C([NH3+])S	920
acetamido	CC(=O)NC(N)C(=O)NCC(C)C	CC(=O)NC([NH3+])C(=O)NCC(C)C	928
methoxy	COC(N)C(=O)NCC(C)C	COC([NH3+])C(=O)NCC(C)C	928
acetyl	CC(=O)C(N)C(=O)NCC(C)C	CC(=O)C([NH3+])C(=O)NCC(C)C	928
H	CC(C)CNC(=O)CN	CC(C)CNC(=O)C[NH3+]	930
ethynyl	C#CC(N)C(=O)NCC(C)C	C#CC([NH3+])C(=O)NCC(C)C	930
hydroxymethyl	CC(C)CNC(=O)C(N)CO	CC(C)CNC(=O)C([NH3+])CO	938
methyl	CC(C)CNC(=O)C(C)N	CC(C)CNC(=O)C(C)[NH3+]	939
vinyl	C=CC(N)C(=O)NCC(C)C	C=CC([NH3+])C(=O)NCC(C)C	942
isopropyl	CC(C)CNC(=O)C(N)C(C)C	CC(C)CNC(=O)C([NH3+])C(C)C	945
benzyl	CC(C)CNC(=O)C(N)Cc1ccccc1	CC(C)CNC(=O)C([NH3+])Cc1ccccc1	949
cyclopropyl	CC(C)CNC(=O)C(N)C1CC1	CC(C)CNC(=O)C([NH3+])C1CC1	952
tert-butyl	CC(C)CNC(=O)C(N)C(C)(C)C	CC(C)CNC(=O)C([NH3+])C(C)(C)C	953
aminomethyl	CC(C)CNC(=O)C(N)CN	CC(C)CNC(=O)C([NH3+])CN	957